**Enthalpies of isomers (calculated, isolated molecules, 298.15 K)**

**C13H13NO2 (±0.3 kcal/mol)**

| isomer | relative enthalpy (kcal/mol) |
| --- | --- |
| Cc1ccc([C@@H](O)/C=C\C(=O)CC#N)cc1 | 1.4 |
| Cc1ccc([C@@H](O)/C=C/C(=O)CC#N)cc1 | 0.0 |

**C19H24O (±0.9 kcal/mol)**

| isomer | relative enthalpy (kcal/mol) |
| --- | --- |
| C#Cc1cc([C@@H](O)[C@@H]2CC[C@@H]3CCCC[C@H]32)ccc1C | 21.1 |
| O=C(C1CCCCC1)C1(/C=C/c2ccccc2)CCC1 | 15.7 |
| c1ccc2cc(COC3CCCCCCC3)ccc2c1 | 0.0 |

**C8H11NO3 (±0.2 kcal/mol)**

| isomer | relative enthalpy (kcal/mol) |
| --- | --- |
| C=C[C@@H](C=O)C[C@H](C=C)[N+](=O)[O-] | 0.2 |
| C=C[C@@H](C=O)C[C@@H](C=C)[N+](=O)[O-] | 0.0 |

**C12H15NO4 (±0.7 kcal/mol)**

| isomer | relative enthalpy (kcal/mol) |
| --- | --- |
| CC(C)[C@@H](Cc1ccc([N+](=O)[O-])cc1)C(=O)O | 53.7 |
| CC(=O)N[C@@H](COc1ccccc1)OC(C)=O | 0.0 |